Computed enthalpies of isomers (isolated molecules, 298.15 K, machine-learned potential, ±0.7 kJ/mol)

**C6H9BrO**

| isomer | relative enthalpy (kJ/mol) |
| --- | --- |
| C[C@H]1CC[C@@H](Br)C1=O | 0 |
| C[C@H]1CC[C@H](Br)C1=O | 3 |

**C3H5ClFN**

| isomer | relative enthalpy (kJ/mol) |
| --- | --- |
| FC[C@H]1N[C@@H]1Cl | 0 |
| FC[C@H]1N[C@H]1Cl | 2 |